Reaction enthalpies from bond strengths (calculated, gas phase, 298.15 K, bond dissociation enthalpies in kJ/mol, ±2 kJ/mol)

CCCNCBr + ClCl (chlorine) -> ClCNCBr + CCCl (chloroethane); broken C-C in CCCNCBr 348.2, Cl-Cl in ClCl (chlorine) 242.0; formed C-Cl in ClCNCBr 326.1, C-Cl in CCCl (chloroethane) 354.2; ΔH 590.2 - 680.3 = -90.1 kJ/mol

CCCNCC(=O)OC + [H][H] (hydrogen) -> CNCC(=O)OC + CC (ethane); broken C-C in CCCNCC(=O)OC 341.2, H-H in [H][H] (hydrogen) 435.4; formed C-H in CNCC(=O)OC 388.8, C-H in CC (ethane) 422.8; ΔH 776.6 - 811.6 = -35.0 kJ/mol